**Calculated reaction energies (gas phase, 298.15 K, ±0.7 kcal/mol)**

reaction	type	heat of reaction (kcal/mol)	ΔG (kcal/mol)	log10 K
CN(C)C1CCCC(C(N)=O)O1 + methane, C -> CC1CCCC(N(C)C)O1 + formamide, NC=O	exchange of groups with methane	8.7	6.4	-4.7
COC1C=CC1 + water, O -> COC1CC(O)C1	addition of water to the C=C bond	-16.3	-5.1	3.7
COCC(O)CC(=O)OC + chlorine, ClCl -> COCC(O)CC(=O)OCCl + hydrogen chloride, Cl	chlorination of a saturated carbon	-27.9	-27.0	19.8